## Electron affinities of radicals, computed (isolated molecules, 298.15 K, ±0.02 eV)

radical,anion,electron affinity (eV)
CCC=NC[O],CCC=NC[O-],2.229
[CH2]C(=O)c1cccc(Br)c1,[CH2-]C(=O)c1cccc(Br)c1,2.299
N#Cc1ccc(C([O])=O)nn1,N#Cc1ccc(C(=O)[O-])nn1,4.299